## Electron affinities of radicals, computed (gas phase, 298.15 K, ±0.5 kcal/mol)

radical	anion	electron affinity (kcal/mol)
O=C1[CH]CC(c2ccccc2)CC1Cl	O=C1[CH-]CC(c2ccccc2)CC1Cl	48.4
O=C1CCC(c2ccccc2)C[C]1Cl	O=C1CCC(c2ccccc2)C[C-]1Cl	46.1
O=C1[CH]CC(c2ccccc2)CC1O	O=C1[CH-]CC(c2ccccc2)CC1O	49.7
O=C1CCC(c2ccccc2)C[C]1O	O=C1CCC(c2ccccc2)C[C-]1O	32.4
[O]C1CC(c2ccccc2)CCC1=O	O=C1CCC(c2ccccc2)CC1[O-]	61.6
O=C1[CH]CC(c2ccccc2)CC1[N+](=O)[O-]	O=C1[CH-]CC(c2ccccc2)CC1[N+](=O)[O-]	54.7
O=C1[CH]CCCC1	O=C1[CH-]CCCC1	35.9
O=C1[CH]CCCC1C1CC1	O=C1[CH-]CCCC1C1CC1	38.7
O=C1CCCC[C]1C1CC1	O=C1CCCC[C-]1C1CC1	33.5
O=C1[CH]CCCC1Cc1ccccc1	O=C1[CH-]CCCC1Cc1ccccc1	40.7
O=C1CCCC[C]1Cc1ccccc1	O=C1CCCC[C-]1Cc1ccccc1	40.5
O=C1[CH]CCCC1F	O=C1[CH-]CCCC1F	44.0
O=C1CCCC[C]1F	O=C1CCCC[C-]1F	36.8
O=C[C]1CC(C(=O)O)CCC1=O	O=C[C-]1CC(C(=O)O)CCC1=O	66.3
O=CC1C[C](C(=O)O)CCC1=O	O=CC1C[C-](C(=O)O)CCC1=O	53.0
[O]C(=O)C1CCC(=O)C(C=O)C1	O=CC1CC(C(=O)[O-])CCC1=O	92.3
O=CC1CC(C(=O)O)C[CH]C1=O	O=CC1CC(C(=O)O)C[CH-]C1=O	53.0
O=C[C]1CC(C2CC2)CCC1=O	O=C[C-]1CC(C2CC2)CCC1=O	61.6
O=CC1CC(C2CC2)C[CH]C1=O	O=CC1CC(C2CC2)C[CH-]C1=O	48.8
O=C[C]1CC(CO)CCC1=O	O=C[C-]1CC(CO)CCC1=O	64.9
O=CC1CC(CO)C[CH]C1=O	O=CC1CC(CO)C[CH-]C1=O	51.3
O=C[C]1CC(Cc2ccccc2)CCC1=O	O=C[C-]1CC(Cc2ccccc2)CCC1=O	62.8
O=CC1CC(Cc2ccccc2)C[CH]C1=O	O=CC1CC(Cc2ccccc2)C[CH-]C1=O	48.6
O=C[C]1CC(F)CCC1=O	O=C[C-]1CC(F)CCC1=O	66.7
O=CC1CC(F)C[CH]C1=O	O=CC1CC(F)C[CH-]C1=O	53.9